## Conformers of O=C(OO)[C@@H]1CCC[C@H](CO)C1 (computed, isolated molecules, atoms numbered as in the SMILES, hydrogens last, machine-learned potential, ±0.004 eV)

conformer: shape | ΔE (eV)
1: O1-C2-O3-O4 0°; C2-O3-O4-H13 0°; O1-C2-C5-C6 62°; C8-C9-C10-O11 175°; C9-C10-O11-H24 179°; C2 on C5 equatorial; C10 on C9 equatorial; hydrogen bond O4-H···O1 1.83 Å | 0.000
2: O1-C2-O3-O4 -1°; C2-O3-O4-H13 1°; O1-C2-C5-C6 68°; C8-C9-C10-O11 61°; C9-C10-O11-H24 -179°; C2 on C5 equatorial; C10 on C9 equatorial; hydrogen bond O4-H···O1 1.83 Å | 0.006
3: O1-C2-O3-O4 0°; C2-O3-O4-H13 1°; O1-C2-C5-C6 61°; C8-C9-C10-O11 178°; C9-C10-O11-H24 -69°; C2 on C5 equatorial; C10 on C9 equatorial; hydrogen bond O4-H···O1 1.83 Å | 0.014
4: O1-C2-O3-O4 0°; C2-O3-O4-H13 0°; O1-C2-C5-C6 62°; C8-C9-C10-O11 174°; C9-C10-O11-H24 76°; C2 on C5 equatorial; C10 on C9 equatorial; hydrogen bond O4-H···O1 1.84 Å | 0.019
5: O1-C2-O3-O4 0°; C2-O3-O4-H13 0°; O1-C2-C5-C6 63°; C8-C9-C10-O11 63°; C9-C10-O11-H24 -72°; C2 on C5 equatorial; C10 on C9 equatorial; hydrogen bond O4-H···O1 1.84 Å | 0.019